Calculated geometry (gas phase, Å, at the energy minimum)

41
C14H21N3O3
O -2.5411 -0.7177 -2.8817
C -0.6982 -1.3080 -0.3583
H -3.4089 -0.1736 0.8067
C -2.7747 -1.0574 0.8242
H -2.5271 -2.2738 -0.9994
H 1.0829 -1.6643 1.5546
C 0.5049 -1.1517 -1.3003
H 3.0913 3.0159 -3.3505
C -1.5605 -0.8396 1.7650
H 2.4827 -1.3908 -0.3698
C 2.0466 1.0138 -3.2071
H -0.4429 1.8022 2.5359
H 3.5480 0.5246 2.8786
C -0.4606 -0.3639 0.8182
H -3.3898 -1.8939 1.1502
H -1.6941 1.3801 0.4291
N 0.2867 -0.1329 -2.3260
C -2.2213 -1.3029 -0.6094
H -0.1865 1.3682 -0.4700
O -3.3241 0.7297 -1.3703
C 1.0132 -0.6721 1.1000
H -1.2624 -1.7806 2.2329
H 3.5695 0.2410 1.2767
N 3.1114 -0.0158 2.1431
H 0.7479 -2.1042 -1.7785
H 1.2718 0.1420 3.0500
H -0.5298 -2.3023 0.0739
C 1.6298 -0.7173 -0.3204
H 1.9447 2.3052 2.2102
C 2.6039 2.0774 -3.2824
H -1.7959 -0.1324 2.5596
C -0.6351 1.1287 0.4933
H -0.0824 3.0350 1.3230
H 1.9709 0.2794 -0.6025
C -2.7482 -0.2976 -1.6054
N 1.4624 1.6659 1.5909
H -2.9194 -0.0334 -3.4494
C 1.7014 0.2997 2.0485
H -0.4038 -0.4912 -2.9792
O 1.5006 -0.1697 -3.1636
C 0.0362 1.9785 1.5594
SMILES: C#CON[C@H]1C[C@H]2[C@@H](N)NCC[C@]23CC[C@@H](C(=O)O)[C@@H]13

31
C10H16N2O3
H 2.0455 2.4697 1.6347
O -0.7230 -1.0176 -2.4987
N 1.3974 1.7171 1.8521
H -1.9652 -2.6485 -2.1485
H -0.0395 0.6486 5.8048
H 2.3056 1.8678 -0.6440
C -2.0516 -1.1971 -0.4957
H 0.1604 -0.5620 1.3921
H 1.7877 0.1575 -2.4105
H -1.4024 0.7895 -0.8498
C -0.3615 0.2793 0.9344
C 0.3152 1.7374 3.8538
N 0.8033 -1.7241 -0.8297
H 2.3051 0.2162 -0.0243
C 0.6429 1.3953 0.6418
H -1.1136 0.6355 1.6388
C 0.1168 1.1546 4.8871
C -0.9872 -0.1127 -0.3883
C 0.0565 -0.6012 -1.3794
C -1.9581 -1.5699 -1.9896
H -3.0437 -0.8398 -0.2299
H -2.7658 -1.1298 -2.5706
C 1.6708 1.0064 -0.4251
H 0.1523 -2.4310 -0.5008
O 1.5312 -2.3454 -1.8854
H 0.0873 2.2779 0.2982
C 1.0218 0.5121 -1.7237
H -1.8255 -2.0474 0.1485
O 0.4648 2.4172 2.7507
H 0.9087 -2.3659 -2.6284
H 0.4637 1.3104 -2.2148
SMILES: C#CON[C@H]1CC[C@]2(NO)OCC[C@H]2C1

20
C7H11NO
H 1.6077 -1.3040 -0.6203
N -0.0016 -0.1823 -1.4194
H -0.4766 0.6825 2.4539
H 1.2505 2.1059 1.6724
H 0.5338 0.0099 -2.2612
H 0.2305 2.4171 0.2831
H -0.6161 -1.4953 0.8199
H 1.9738 1.3512 -0.9351
C 1.6765 0.8166 -0.0319
H 2.5889 0.5682 0.5097
H -4.1570 -1.3932 -1.1913
C 0.7112 1.6278 0.8566
C 0.1762 -0.7605 0.9494
C -0.3384 0.6183 1.3764
C 0.9394 -0.4866 -0.3389
C -1.9252 -1.3835 -1.5640
C -3.1101 -1.3925 -1.3558
H 0.8819 -1.1556 1.6824
O -0.6434 -1.4509 -1.7943
H -1.3020 0.8069 0.9085
SMILES: C#CONC1CCCC1

29
C13H10N4O2
C 0.8777 -0.9974 -0.2230
H -1.9551 -1.4078 2.3106
C -2.3357 1.9071 -0.0075
C -1.1060 1.4747 0.4725
N 1.8246 -0.1443 0.3841
O 3.0587 -0.1480 -0.3692
C 4.8541 -1.4491 0.8061
H -3.2752 3.5120 -1.0867
C -0.8930 0.1610 1.1822
C -2.0667 -0.3599 1.9916
C 1.2105 -1.9848 -1.1405
H 0.7809 3.8952 -0.5897
H -0.0792 0.3084 1.9023
H 1.5160 0.8313 0.3498
H 2.2313 -2.1018 -1.4697
N -1.2508 3.8397 -0.9074
N 0.0085 2.1887 0.2577
C 0.1989 -2.8045 -1.6248
C -0.4606 -0.8904 0.1840
C -2.3501 3.1113 -0.6938
C 3.9754 -0.8220 0.2780
C -0.1251 3.3288 -0.4211
O -3.0207 0.2974 2.3203
H 5.6347 -1.9829 1.2847
H -1.9101 -3.2347 -1.5394
H 0.4196 -3.5792 -2.3439
H -3.2369 1.3418 0.1604
N -1.4255 -1.6746 -0.2881
C -1.1000 -2.6161 -1.1795
SMILES: C#CONc1cccnc1[C@H](C=O)c1ccncn1